Calculated electron affinities of radicals (gas phase, 298.15 K, machine-learned potential, ±2 kJ/mol):

radical: anion, electron affinity (kJ/mol)
- CC(C)(C)COC(=O)[C](N)N: CC(C)(C)COC(=O)[C-](N)N, 75
- CC(C)(C)COC(=O)[C](N)O: CC(C)(C)COC(=O)[C-](N)O, 85
- CC(C)(C)COC(=O)[C](N)Cc1ccccc1: CC(C)(C)COC(=O)[C-](N)Cc1ccccc1, 115
- CC(C)(C)COC(=O)[C](N)F: CC(C)(C)COC(=O)[C-](N)F, 119
- CC(C)(C)COC(=O)[C](N)CO: CC(C)(C)COC(=O)[C-](N)CO, 133
- CC(C)(C)COC(=O)[C](N)Cl: CC(C)(C)COC(=O)[C-](N)Cl, 136
- CC(C)(C)COC(=O)C([NH])Cc1ccccc1: CC(C)(C)COC(=O)C([NH-])Cc1ccccc1, 137
- CC(C)[C](N)C(=O)OCBr: CC(C)[C-](N)C(=O)OCBr, 145
- CC(C)(C)COC(=O)[C](N)Br: CC(C)(C)COC(=O)[C-](N)Br, 152
- CC(C)(C)COC(=O)C([NH])N: CC(C)(C)COC(=O)C([NH-])N, 154
- CC(C)C([NH])C(=O)OCBr: CC(C)C([NH-])C(=O)OCBr, 156
- CC(C)(C)COC(=O)C([NH])CO: CC(C)(C)COC(=O)C([NH-])CO, 168
- CC(C)(C)COC(=O)C([NH])O: CC(C)(C)COC(=O)C([NH-])O, 176
- CC(C)(C)COC(=O)[C](N)C(F)(F)F: CC(C)(C)COC(=O)[C-](N)C(F)(F)F, 176
- CC(C)(C)COC(=O)C([NH])C(F)(F)F: CC(C)(C)COC(=O)C([NH-])C(F)(F)F, 188
- CC(C)(C)COC(=O)[C](N)C(=O)O: CC(C)(C)COC(=O)[C-](N)C(=O)O, 189
- CC(C)(C)COC(=O)[C](N)C#N: CC(C)(C)COC(=O)[C-](N)C#N, 201
- CC(C)(C)COC(=O)C([NH])C#N: CC(C)(C)COC(=O)C([NH-])C#N, 202
- CC(C)(C)COC(=O)C(N)C[O]: CC(C)(C)COC(=O)C(N)C[O-], 234
- CC(C)(C)COC(=O)C(N)[O]: CC(C)(C)COC(=O)C(N)[O-], 249